## Conformers, computed (isolated molecules, atoms numbered as in the SMILES, hydrogens last, from a machine-learned potential, ±0.004 eV)

### O=[N+]([O-])/C=C/COO

conformer: shape | relative energy (eV)
1: O1-N2-C4-C5 0°; C4-C5-C6-O7 -1°; C5-C6-O7-O8 71°; C6-O7-O8-H13 124° | 0.000
2: O1-N2-C4-C5 0°; C4-C5-C6-O7 -120°; C5-C6-O7-O8 72°; C6-O7-O8-H13 -117° | 0.027
3: O1-N2-C4-C5 0°; C4-C5-C6-O7 2°; C5-C6-O7-O8 -177°; C6-O7-O8-H13 -120° | 0.029
4: O1-N2-C4-C5 178°; C4-C5-C6-O7 128°; C5-C6-O7-O8 -66°; C6-O7-O8-H13 -124° | 0.038
5: O1-N2-C4-C5 -1°; C4-C5-C6-O7 125°; C5-C6-O7-O8 171°; C6-O7-O8-H13 124° | 0.068

### C#C/C=C(\O)CC#N

1: C3-C4-O5-H11 0°; C3-C4-C6-C7 0° | 0.000
2: C3-C4-O5-H11 -2°; C3-C4-C6-C7 116° | 0.058
3: C3-C4-O5-H11 -161°; C3-C4-C6-C7 137° | 0.249